Bond dissociation enthalpies, computed (isolated molecules, 298.15 K, machine-learned potential, ±2 kJ/mol):

**OC(Br)C(O)Cc1ccc(F)cc1**

bond: radicals formed, bond dissociation enthalpy (kJ/mol)
C-O: [OH] + OC([CH]Br)Cc1ccc(F)cc1, 419
C-Br: O[CH]C(O)Cc1ccc(F)cc1 + [Br], 297
C-C: O[CH]Br + O[CH]Cc1ccc(F)cc1, 370
C-O: OC(Br)[CH]Cc1ccc(F)cc1 + [OH], 402
C-C: O[CH]C(O)Br + [CH2]c1ccc(F)cc1, 317
C-C: [CH2]C(O)C(O)Br + Fc1cc[c]cc1, 441
C-F: OC(Br)C(O)Cc1cc[c]cc1 + [F], 529
O-H: [O]C(Br)C(O)Cc1ccc(F)cc1 + [H], 443
C-H: O[C](Br)C(O)Cc1ccc(F)cc1 + [H], 417
C-H: O[C](Cc1ccc(F)cc1)C(O)Br + [H], 372
O-H: [O]C(Cc1ccc(F)cc1)C(O)Br + [H], 454
C-H: OC(Br)C(O)[CH]c1ccc(F)cc1 + [H], 380
C-H: OC(Br)C(O)Cc1[c]cc(F)cc1 + [H], 472
C-H: OC(Br)C(O)Cc1c[c]c(F)cc1 + [H], 482

**CCC1CN(O)CCO1**

C-C: [CH3] + [CH2]C1CN(O)CCO1, 380
C-C: [CH2]C + ON1C[CH]OCC1, 371
N-O: CCC1C[N]CCO1 + [OH], 263
C-H: [CH2]CC1CN(O)CCO1 + [H], 425
C-H: C[CH]C1CN(O)CCO1 + [H], 419
C-H: CC[C]1CN(O)CCO1 + [H], 402
C-H: CCC1[CH]N(O)CCO1 + [H], 403
O-H: CCC1CN([O])CCO1 + [H], 315
C-H: CCC1CN(O)[CH]CO1 + [H], 403
C-H: CCC1CN(O)C[CH]O1 + [H], 406

**NN1CCOCC1**

N-N: [NH2] + C1COCC[N]1, 267
N-H: [NH]N1CCOCC1 + [H], 343
C-H: NN1[CH]COCC1 + [H], 393
C-H: NN1C[CH]OCC1 + [H], 405